**Conformers (computed, gas phase, atoms numbered as in the SMILES, hydrogens last, from a machine-learned potential, ±0.1 kcal/mol)**

C=C(C)[C@@H](CCOC)C(=O)O:

conformer: shape | energy above the lowest (kcal/mol)
1: C1-C2-C4-C5 124°; C2-C4-C5-C6 -172°; C4-C5-C6-O7 59°; C5-C6-O7-C8 -180°; C2-C4-C9-O10 -94° | 0.00
2: C1-C2-C4-C5 128°; C2-C4-C5-C6 -171°; C4-C5-C6-O7 179°; C5-C6-O7-C8 178°; C2-C4-C9-O10 -85° | 1.11
3: C1-C2-C4-C5 122°; C2-C4-C5-C6 -170°; C4-C5-C6-O7 54°; C5-C6-O7-C8 70°; C2-C4-C9-O10 -95° | 1.15
4: C1-C2-C4-C5 -16°; C2-C4-C5-C6 -174°; C4-C5-C6-O7 61°; C5-C6-O7-C8 -178°; C2-C4-C9-O10 93° | 1.23
5: C1-C2-C4-C5 124°; C2-C4-C5-C6 -60°; C4-C5-C6-O7 -61°; C5-C6-O7-C8 178°; C2-C4-C9-O10 99° | 1.32

C=C(C)[C@@H](Cc1ccc(C#N)cc1)C(=O)O:

1: C1-C2-C4-C5 125°; C2-C4-C5-C6 -170°; C4-C5-C6-C7 83°; C2-C4-C14-O15 -87°; C4-C14-O16-H29 -177° | 0.00
2: C1-C2-C4-C5 112°; C2-C4-C5-C6 -61°; C4-C5-C6-C7 102°; C2-C4-C14-O15 -102°; C4-C14-O16-H29 -178° | 0.81
3: C1-C2-C4-C5 -16°; C2-C4-C5-C6 -172°; C4-C5-C6-C7 80°; C2-C4-C14-O15 -88°; C4-C14-O16-H29 -179° | 0.83
4: C1-C2-C4-C5 116°; C2-C4-C5-C6 -60°; C4-C5-C6-C7 108°; C2-C4-C14-O15 -97°; C4-C14-O16-H29 -178° | 0.84
5: C1-C2-C4-C5 -15°; C2-C4-C5-C6 -175°; C4-C5-C6-C7 75°; C2-C4-C14-O15 96°; C4-C14-O16-H29 178° | 1.67

C=C(C)[C@@H](Cc1ccc(OC)cc1)C(=O)O:

1: C1-C2-C4-C5 125°; C2-C4-C5-C6 -170°; C4-C5-C6-C7 -94°; C8-C9-O10-C11 -180°; C2-C4-C14-O15 -84° | 0.00
2: C1-C2-C4-C5 113°; C2-C4-C5-C6 -64°; C4-C5-C6-C7 102°; C8-C9-O10-C11 0°; C2-C4-C14-O15 -101° | 0.73
3: C1-C2-C4-C5 -16°; C2-C4-C5-C6 -171°; C4-C5-C6-C7 -98°; C8-C9-O10-C11 0°; C2-C4-C14-O15 -86° | 0.75
4: C1-C2-C4-C5 118°; C2-C4-C5-C6 -60°; C4-C5-C6-C7 108°; C8-C9-O10-C11 -180°; C2-C4-C14-O15 -94° | 0.83
5: C1-C2-C4-C5 -14°; C2-C4-C5-C6 -172°; C4-C5-C6-C7 81°; C8-C9-O10-C11 -1°; C2-C4-C14-O15 -84° | 0.90

C=C(C)[C@@H](Cc1ccco1)C(=O)O:

1: C1-C2-C4-C5 126°; C2-C4-C5-C6 -171°; C4-C5-C6-C7 -102°; C2-C4-C11-O12 -85°; C4-C11-O13-H25 -178° | 0.00
2: C1-C2-C4-C5 124°; C2-C4-C5-C6 -57°; C4-C5-C6-C7 119°; C2-C4-C11-O12 -95°; C4-C11-O13-H25 -177° | 0.00
3: C1-C2-C4-C5 -17°; C2-C4-C5-C6 -171°; C4-C5-C6-C7 -102°; C2-C4-C11-O12 -88°; C4-C11-O13-H25 -179° | 0.76
4: C1-C2-C4-C5 129°; C2-C4-C5-C6 -164°; C4-C5-C6-C7 120°; C2-C4-C11-O12 -79°; C4-C11-O13-H25 -178° | 0.98

C=C(C)C[C@@H](C(=O)O)C(F)(F)F:

1: C1-C2-C4-C5 -107°; C2-C4-C5-C6 66°; C4-C5-C6-O7 51°; C5-C6-O8-H21 180°; C4-C5-C9-F10 66° | 0.00
2: C1-C2-C4-C5 6°; C2-C4-C5-C6 69°; C4-C5-C6-O7 42°; C5-C6-O8-H21 -179°; C4-C5-C9-F10 66° | 0.06
3: C1-C2-C4-C5 118°; C2-C4-C5-C6 79°; C4-C5-C6-O7 40°; C5-C6-O8-H21 -178°; C4-C5-C9-F10 -175° | 0.71
4: C1-C2-C4-C5 106°; C2-C4-C5-C6 69°; C4-C5-C6-O7 -124°; C5-C6-O8-H21 179°; C4-C5-C9-F10 68° | 1.45
5: C1-C2-C4-C5 121°; C2-C4-C5-C6 177°; C4-C5-C6-O7 48°; C5-C6-O8-H21 -179°; C4-C5-C9-F10 -46° | 1.55

C=C(C)C[C@@H](C(=O)O)c1ccc(F)cc1:

1: C1-C2-C4-C5 -103°; C2-C4-C5-C6 66°; C4-C5-C6-O7 44°; C5-C6-O8-H24 -178°; C4-C5-C9-C10 116° | 0.00
2: C1-C2-C4-C5 113°; C2-C4-C5-C6 179°; C4-C5-C6-O7 32°; C5-C6-O8-H24 -177°; C4-C5-C9-C10 113° | 0.11
3: C1-C2-C4-C5 120°; C2-C4-C5-C6 -179°; C4-C5-C6-O7 32°; C5-C6-O8-H24 -177°; C4-C5-C9-C10 120° | 0.11
4: C1-C2-C4-C5 7°; C2-C4-C5-C6 62°; C4-C5-C6-O7 -137°; C5-C6-O8-H24 178°; C4-C5-C9-C10 125° | 0.93
5: C1-C2-C4-C5 -6°; C2-C4-C5-C6 173°; C4-C5-C6-O7 32°; C5-C6-O8-H24 -176°; C4-C5-C9-C10 136° | 1.10